# Computed conformers (gas phase, atoms numbered as in the SMILES, hydrogens last, ±0.1 kcal/mol)

## C=COB(O)[C@@H]1CCC[C@@](C(C)C)(S(C)(=O)=O)CN1

{"conformer": "1", "shape": "C1-C2-O3-B4 -178°; C2-O3-B4-O5 -2°; O3-B4-O5-H23 177°; O3-B4-C6-C7 -80°; C9-C10-C11-C12 44°", "delta_e_kcal_per_mol": 0.00}
{"conformer": "2", "shape": "C1-C2-O3-B4 -180°; C2-O3-B4-O5 0°; O3-B4-O5-H23 -178°; O3-B4-C6-C7 153°; C9-C10-C11-C12 -76°", "delta_e_kcal_per_mol": 0.47}
{"conformer": "3", "shape": "C1-C2-O3-B4 -178°; C2-O3-B4-O5 0°; O3-B4-O5-H23 -178°; O3-B4-C6-C7 154°; C9-C10-C11-C12 167°", "delta_e_kcal_per_mol": 1.12}
{"conformer": "4", "shape": "C1-C2-O3-B4 -179°; C2-O3-B4-O5 1°; O3-B4-O5-H23 -178°; O3-B4-C6-C7 145°; C9-C10-C11-C12 -63°", "delta_e_kcal_per_mol": 1.74}
{"conformer": "5", "shape": "C1-C2-O3-B4 -177°; C2-O3-B4-O5 1°; O3-B4-O5-H23 178°; O3-B4-C6-C7 -22°; C9-C10-C11-C12 68°", "delta_e_kcal_per_mol": 2.79}

## C=COB(O)[C@@H]1CCC[C@](C(C)C)(S(C)(=O)=O)CN1

{"conformer": "1", "shape": "C1-C2-O3-B4 178°; C2-O3-B4-O5 0°; O3-B4-O5-H23 -178°; O3-B4-C6-C7 152°; C9-C10-C11-C12 49°", "delta_e_kcal_per_mol": 0.00}
{"conformer": "2", "shape": "C1-C2-O3-B4 178°; C2-O3-B4-O5 1°; O3-B4-O5-H23 -177°; O3-B4-C6-C7 166°; C9-C10-C11-C12 -172°", "delta_e_kcal_per_mol": 4.47}
{"conformer": "3", "shape": "C1-C2-O3-B4 179°; C2-O3-B4-O5 2°; O3-B4-O5-H23 -178°; O3-B4-C6-C7 -21°; C9-C10-C11-C12 175°", "delta_e_kcal_per_mol": 4.49}
{"conformer": "4", "shape": "C1-C2-O3-B4 165°; C2-O3-B4-O5 175°; O3-B4-O5-H23 -2°; O3-B4-C6-C7 -69°; C9-C10-C11-C12 177°; hydrogen bond N19-H···O5 2.20 Å", "delta_e_kcal_per_mol": 4.60}
{"conformer": "5", "shape": "C1-C2-O3-B4 177°; C2-O3-B4-O5 -1°; O3-B4-O5-H23 180°; O3-B4-C6-C7 69°; C9-C10-C11-C12 -68°", "delta_e_kcal_per_mol": 5.43}

## N#C[C@@H](C=O)/C=C/Cc1ccccc1

{"conformer": "1", "shape": "C2-C3-C4-O5 -140°; C2-C3-C6-C7 -8°; C6-C7-C8-C9 -1°; C7-C8-C9-C10 89°", "delta_e_kcal_per_mol": 0.00}
{"conformer": "2", "shape": "C2-C3-C4-O5 -142°; C2-C3-C6-C7 -11°; C6-C7-C8-C9 116°; C7-C8-C9-C10 96°", "delta_e_kcal_per_mol": 0.52}
{"conformer": "3", "shape": "C2-C3-C4-O5 -142°; C2-C3-C6-C7 -6°; C6-C7-C8-C9 -121°; C7-C8-C9-C10 80°", "delta_e_kcal_per_mol": 0.72}
{"conformer": "4", "shape": "C2-C3-C4-O5 -132°; C2-C3-C6-C7 130°; C6-C7-C8-C9 -3°; C7-C8-C9-C10 89°", "delta_e_kcal_per_mol": 1.23}
{"conformer": "5", "shape": "C2-C3-C4-O5 150°; C2-C3-C6-C7 6°; C6-C7-C8-C9 -119°; C7-C8-C9-C10 -94°", "delta_e_kcal_per_mol": 1.39}

## N#C[C@@H](C=O)/C=C\Cc1ccccc1

{"conformer": "1", "shape": "C2-C3-C4-O5 -133°; C2-C3-C6-C7 150°; C6-C7-C8-C9 121°; C7-C8-C9-C10 84°", "delta_e_kcal_per_mol": 0.00}
{"conformer": "2", "shape": "C2-C3-C4-O5 5°; C2-C3-C6-C7 136°; C6-C7-C8-C9 68°; C7-C8-C9-C10 52°", "delta_e_kcal_per_mol": 0.62}
{"conformer": "3", "shape": "C2-C3-C4-O5 -134°; C2-C3-C6-C7 161°; C6-C7-C8-C9 -123°; C7-C8-C9-C10 -101°", "delta_e_kcal_per_mol": 0.66}
{"conformer": "4", "shape": "C2-C3-C4-O5 -154°; C2-C3-C6-C7 -40°; C6-C7-C8-C9 -60°; C7-C8-C9-C10 133°", "delta_e_kcal_per_mol": 0.73}
{"conformer": "5", "shape": "C2-C3-C4-O5 138°; C2-C3-C6-C7 79°; C6-C7-C8-C9 21°; C7-C8-C9-C10 74°", "delta_e_kcal_per_mol": 0.77}